# Bond strengths, calculated (gas phase, 298.15 K, some bonds left out, from a machine-learned potential, ±0.03 eV)

## C=COc1cccnc1

bond	radicals formed	bond dissociation enthalpy (eV)
C-H	[CH]=COc1cccnc1 + hydrogen atom, [H]	4.945
C-H	C=COc1c[c]cnc1 + hydrogen atom, [H]	4.893
C-H	C=COc1[c]ccnc1 + hydrogen atom, [H]	4.878
C-H	C=[C]Oc1cccnc1 + hydrogen atom, [H]	4.717
C-H	C=COc1cc[c]nc1 + hydrogen atom, [H]	4.694
C-H	C=COc1[c]nccc1 + hydrogen atom, [H]	4.587
C-O	vinyl radical, [CH]=C + [O]c1cccnc1	3.458
C-O	C=C[O] + [c]1cccnc1	3.401

## C=Cc1[nH]cnc1Br

bond	radicals formed	bond dissociation enthalpy (eV)
C-C	vinyl radical, [CH]=C + Brc1[c][nH]cn1	5.544
C-H	C=Cc1[nH][c]nc1Br + hydrogen atom, [H]	5.090
C-H	[CH]=Cc1[nH]cnc1Br + hydrogen atom, [H]	4.807
C-H	C=[C]c1[nH]cnc1Br + hydrogen atom, [H]	4.548
N-H	C=CC1=C(Br)N=C[N]1 + hydrogen atom, [H]	3.848
C-Br	C=Cc1[c]nc[nH]1 + bromine atom, [Br]	3.718

## C=Cc1[nH]nc(C)c1Oc1c(CC)cccc1C(F)(F)F

bond	radicals formed	bond dissociation enthalpy (eV)
C-C	vinyl radical, [CH]=C + CCc1cccc(C(F)(F)F)c1Oc1[c][nH]nc1C	5.457
C-F	C=Cc1[nH]nc(C)c1Oc1c(CC)cccc1[C](F)F + fluorine atom, [F]	5.230
C-H	C=Cc1[nH]nc(C)c1Oc1c(C(F)(F)F)[c]ccc1CC + hydrogen atom, [H]	4.955
C-H	C=Cc1[nH]nc(C)c1Oc1c(CC)c[c]cc1C(F)(F)F + hydrogen atom, [H]	4.929
C-H	[CH]=Cc1[nH]nc(C)c1Oc1c(CC)cccc1C(F)(F)F + hydrogen atom, [H]	4.881
C-H	C=Cc1[nH]nc(C)c1Oc1c(CC)[c]ccc1C(F)(F)F + hydrogen atom, [H]	4.880
C-C	C=Cc1[nH]n[c]c1Oc1c(CC)cccc1C(F)(F)F + methyl radical, [CH3]	4.814
C-C	C=Cc1[nH]nc(C)c1Oc1[c]cccc1CC + F[C](F)F	4.695
C-H	C=[C]c1[nH]nc(C)c1Oc1c(CC)cccc1C(F)(F)F + hydrogen atom, [H]	4.500
C-C	C=Cc1[nH]nc(C)c1Oc1[c]cccc1C(F)(F)F + ethyl radical, [CH2]C	4.440
C-H	[CH2]Cc1cccc(C(F)(F)F)c1Oc1c(C)n[nH]c1C=C + hydrogen atom, [H]	4.416
N-H	C=CC1=C(Oc2c(CC)cccc2C(F)(F)F)C(C)=N[N]1 + hydrogen atom, [H]	4.234
C-H	[CH2]c1n[nH]c(C=C)c1Oc1c(CC)cccc1C(F)(F)F + hydrogen atom, [H]	4.004
C-H	C=Cc1[nH]nc(C)c1Oc1c([CH]C)cccc1C(F)(F)F + hydrogen atom, [H]	3.812
C-C	[CH2]c1cccc(C(F)(F)F)c1Oc1c(C)n[nH]c1C=C + methyl radical, [CH3]	3.396
C-O	C=Cc1[nH]nc(C)c1[O] + CCc1[c]c(C(F)(F)F)ccc1	3.070

## C=Cc1[nH]nc2c(C)c(C)c(NC(=O)c3ccccc3)cc12

bond	radicals formed	bond dissociation enthalpy (eV)
C-C	vinyl radical, [CH]=C + Cc1c(NC(=O)c2ccccc2)cc2[c][nH]nc2c1C	5.455
C-H	C=Cc1[nH]nc2c(C)c(C)c(NC(=O)c3cc[c]cc3)cc12 + hydrogen atom, [H]	4.893
C-H	C=Cc1[nH]nc2c(C)c(C)c(NC(=O)c3c[c]ccc3)cc12 + hydrogen atom, [H]	4.889
C-H	C=Cc1[nH]nc2c(C)c(C)c(NC(=O)c3ccccc3)[c]c12 + hydrogen atom, [H]	4.855
C-H	[CH]=Cc1[nH]nc2c(C)c(C)c(NC(=O)c3ccccc3)cc12 + hydrogen atom, [H]	4.821
C-H	C=Cc1[nH]nc2c(C)c(C)c(NC(=O)c3[c]cccc3)cc12 + hydrogen atom, [H]	4.776
C-N	C=Cc1[nH]nc2c(C)c(C)[c]cc12 + [NH]C(=O)c1ccccc1	4.703
C-C	C=Cc1[nH]nc2[c]c(C)c(NC(=O)c3ccccc3)cc12 + methyl radical, [CH3]	4.527
C-C	C=Cc1[nH]nc2c(C)[c]c(NC(=O)c3ccccc3)cc12 + methyl radical, [CH3]	4.408
C-H	C=[C]c1[nH]nc2c(C)c(C)c(NC(=O)c3ccccc3)cc12 + hydrogen atom, [H]	4.387
C-C	C=Cc1[nH]nc2c(C)c(C)c(N[C]=O)cc12 + phenyl radical, [c]1ccccc1	4.367
N-H	C=Cc1[nH]nc2c(C)c(C)c([N]C(=O)c3ccccc3)cc12 + hydrogen atom, [H]	3.890
C-H	[CH2]c1c(NC(=O)c2ccccc2)cc2c(C=C)[nH]nc2c1C + hydrogen atom, [H]	3.836
C-H	[CH2]c1c(C)c(NC(=O)c2ccccc2)cc2c(C=C)[nH]nc12 + hydrogen atom, [H]	3.796
N-H	C=CC1=c2cc(NC(=O)c3ccccc3)c(C)c(C)c2=N[N]1 + hydrogen atom, [H]	3.790
C-N	C=Cc1[nH]nc2c(C)c(C)c([NH])cc12 + O=[C]c1ccccc1	3.454

## C=Cc1[nH]nnc1F

bond	radicals formed	bond dissociation enthalpy (eV)
C-F	C=Cc1[c]nn[nH]1 + fluorine atom, [F]	5.602
C-C	vinyl radical, [CH]=C + Fc1[c][nH]nn1	5.516
C-H	[CH]=Cc1[nH]nnc1F + hydrogen atom, [H]	4.822
C-H	C=[C]c1[nH]nnc1F + hydrogen atom, [H]	4.570
N-H	C=CC1=C(F)N=N[N]1 + hydrogen atom, [H]	4.203

## C=Cc1c(C(=O)C=O)nnc(CS(C)(=O)=O)c1CCO

bond	radicals formed	bond dissociation enthalpy (eV)
C-C	vinyl radical, [CH]=C + CS(=O)(=O)Cc1nnc(C(=O)C=O)[c]c1CCO	4.907
C-H	[CH]=Cc1c(C(=O)C=O)nnc(CS(C)(=O)=O)c1CCO + hydrogen atom, [H]	4.834
O-H	C=Cc1c(C(=O)C=O)nnc(CS(C)(=O)=O)c1CC[O] + hydrogen atom, [H]	4.613
C-C	C=Cc1c(CCO)[c]nnc1C(=O)C=O + [CH2]S(C)(=O)=O	4.581
C-H	[CH2]S(=O)(=O)Cc1nnc(C(=O)C=O)c(C=C)c1CCO + hydrogen atom, [H]	4.549
C-C	C=Cc1[c]c(CS(C)(=O)=O)nnc1C(=O)C=O + [CH2]CO	4.485
C-H	C=[C]c1c(C(=O)C=O)nnc(CS(C)(=O)=O)c1CCO + hydrogen atom, [H]	4.289
C-H	C=Cc1c(C(=O)C=O)nnc([CH]S(C)(=O)=O)c1CCO + hydrogen atom, [H]	4.257
C-O	[CH2]Cc1c(CS(C)(=O)=O)nnc(C(=O)C=O)c1C=C + hydroxyl radical, [OH]	4.137
C-H	C=Cc1c(C(=O)C=O)nnc(CS(C)(=O)=O)c1C[CH]O + hydrogen atom, [H]	4.070
C-H	C=Cc1c(C(=O)C=O)nnc(CS(C)(=O)=O)c1[CH]CO + hydrogen atom, [H]	4.058
C-C	C=Cc1[c]nnc(CS(C)(=O)=O)c1CCO + O=[C]C=O	3.719
C-H	C=Cc1c(C(=O)[C]=O)nnc(CS(C)(=O)=O)c1CCO + hydrogen atom, [H]	3.507
C-C	[CH2]c1c(CS(C)(=O)=O)nnc(C(=O)C=O)c1C=C + [CH2]O	3.339
C-S	C=Cc1c(C(=O)C=O)nnc(C[S](=O)=O)c1CCO + methyl radical, [CH3]	3.217
C-C	C=Cc1c([C]=O)nnc(CS(C)(=O)=O)c1CCO + formyl radical, [CH]=O	3.105
C-S	[CH2]c1nnc(C(=O)C=O)c(C=C)c1CCO + C[S](=O)=O	2.798

## C=Cc1c(C(=O)O)cccc1N(C)CNC1(S)CCNC1

bond	radicals formed	bond dissociation enthalpy (eV)
C-H	C=Cc1c(C(=O)O)[c]ccc1N(C)CNC1(S)CCNC1 + hydrogen atom, [H]	4.935
C-H	C=Cc1c(C(=O)O)c[c]cc1N(C)CNC1(S)CCNC1 + hydrogen atom, [H]	4.884
C-H	C=Cc1c(N(C)CNC2(S)CCNC2)[c]ccc1C(=O)O + hydrogen atom, [H]	4.851
C-H	[CH]=Cc1c(C(=O)O)cccc1N(C)CNC1(S)CCNC1 + hydrogen atom, [H]	4.822
C-C	vinyl radical, [CH]=C + CN(CNC1(S)CCNC1)c1[c]c(C(=O)O)ccc1	4.693
C-O	C=Cc1c([C]=O)cccc1N(C)CNC1(S)CCNC1 + hydroxyl radical, [OH]	4.650
O-H	C=Cc1c(C([O])=O)cccc1N(C)CNC1(S)CCNC1 + hydrogen atom, [H]	4.641
C-C	C=Cc1[c]cccc1N(C)CNC1(S)CCNC1 + O=[C]O	4.423
C-H	C=[C]c1c(C(=O)O)cccc1N(C)CNC1(S)CCNC1 + hydrogen atom, [H]	4.225
C-H	C=Cc1c(C(=O)O)cccc1N(C)CNC1(S)[CH]CNC1 + hydrogen atom, [H]	4.204
N-H	C=Cc1c(C(=O)O)cccc1N(C)C[N]C1(S)CCNC1 + hydrogen atom, [H]	4.101
N-H	C=Cc1c(C(=O)O)cccc1N(C)CNC1(S)CC[N]C1 + hydrogen atom, [H]	3.988
C-H	[CH2]N(CNC1(S)CCNC1)c1cccc(C(=O)O)c1C=C + hydrogen atom, [H]	3.964
C-N	C=Cc1[c]cccc1C(=O)O + C[N]CNC1(S)CCNC1	3.926
C-H	C=Cc1c(C(=O)O)cccc1N(C)CNC1(S)C[CH]NC1 + hydrogen atom, [H]	3.925
C-H	C=Cc1c(C(=O)O)cccc1N(C)[CH]NC1(S)CCNC1 + hydrogen atom, [H]	3.919
C-H	C=Cc1c(C(=O)O)cccc1N(C)CNC1(S)[CH]NCC1 + hydrogen atom, [H]	3.902
S-H	C=Cc1c(C(=O)O)cccc1N(C)CNC1([S])CCNC1 + hydrogen atom, [H]	3.764
C-N	C=Cc1c(C(=O)O)cccc1N(C)C[NH] + S[C]1CCNC1	3.405
C-N	[CH2]N(C)c1cccc(C(=O)O)c1C=C + [NH]C1(S)CCNC1	3.302
C-N	C=Cc1c([N]CNC2(S)CCNC2)cccc1C(=O)O + methyl radical, [CH3]	3.014
C-S	C=Cc1c(C(=O)O)cccc1N(C)CN[C]1CCNC1 + sulfanyl radical, [SH]	2.893
C-N	C=Cc1c([N]C)cccc1C(=O)O + [CH2]NC1(S)CCNC1	2.768

## C=Cc1c(C(C)=O)ccc(C)c1OC(F)(F)F

bond	radicals formed	bond dissociation enthalpy (eV)
C-F	C=Cc1c(C(C)=O)ccc(C)c1O[C](F)F + fluorine atom, [F]	5.513
C-H	C=Cc1c(C(C)=O)c[c]c(C)c1OC(F)(F)F + hydrogen atom, [H]	4.908
C-H	C=Cc1c(C(C)=O)[c]cc(C)c1OC(F)(F)F + hydrogen atom, [H]	4.860
C-H	[CH]=Cc1c(C(C)=O)ccc(C)c1OC(F)(F)F + hydrogen atom, [H]	4.855
C-C	vinyl radical, [CH]=C + CC(=O)c1[c]c(OC(F)(F)F)c(C)cc1	4.777
C-O	C=Cc1[c]c(C)ccc1C(C)=O + [O]C(F)(F)F	4.670
C-C	C=Cc1c(OC(F)(F)F)[c]ccc1C(C)=O + methyl radical, [CH3]	4.552
C-H	C=[C]c1c(C(C)=O)ccc(C)c1OC(F)(F)F + hydrogen atom, [H]	4.358
C-H	[CH2]C(=O)c1ccc(C)c(OC(F)(F)F)c1C=C + hydrogen atom, [H]	4.132
C-C	C=Cc1[c]ccc(C)c1OC(F)(F)F + acetyl radical, C[C]=O	4.028
C-H	[CH2]c1ccc(C(C)=O)c(C=C)c1OC(F)(F)F + hydrogen atom, [H]	3.921
C-C	C=Cc1c([C]=O)ccc(C)c1OC(F)(F)F + methyl radical, [CH3]	3.558
C-O	C=Cc1c(C(C)=O)ccc(C)c1[O] + F[C](F)F	3.341